# Calculated heats of reaction (gas phase, 298.15 K, machine-learned potential, ±3 kJ/mol)

{"reaction": "NCc1nc([N+](=O)[O-])c[nH]1 + chlorine, ClCl -> NCc1nc([N+](=O)[O-])c(Cl)[nH]1 + hydrogen chloride, Cl", "type": "chlorination of the aromatic ring", "heat_of_reaction_kj_per_mol": -96}
{"reaction": "OB(O)COCc1ccc(C(F)(F)F)cc1 + chlorine, ClCl -> OB(O)C(Cl)OCc1ccc(C(F)(F)F)cc1 + hydrogen chloride, Cl", "type": "chlorination of a saturated carbon", "heat_of_reaction_kj_per_mol": -133}
{"reaction": "C#CCCN=CC=C + methane, C -> ethylacetylene, C#CCC + C=CC=NC", "type": "exchange of groups with methane", "heat_of_reaction_kj_per_mol": 18}
{"reaction": "C=C(C)C(O)COP(=O)(O)O -> C=C(C)C(=O)COP(=O)(O)O + hydrogen, [H][H]", "type": "loss of hydrogen from the alcohol", "heat_of_reaction_kj_per_mol": 61}